Reaction enthalpies from bond strengths (calculated, gas phase, 298.15 K, bond dissociation enthalpies in kJ/mol, machine-learned potential, ±2 kJ/mol)

CCC1CCC(CO)C1 + N (ammonia) -> NC1CCC(CO)C1 + CC (ethane); broken C-C in CCC1CCC(CO)C1 357.2, N-H in N (ammonia) 448.6; formed C-N in NC1CCC(CO)C1 365.4, C-H in CC (ethane) 422.8; ΔH 805.8 - 788.2 = 17.6 kJ/mol